Calculated positions (Å) and forces (eV/Å, ±0.009), one bond to hydrogen stretched or pressed. Atoms in the order of the SMILES, hydrogens last

molecule,bond,relaxed length (Å),length (Å),"force on H, away from its neighbour (eV/Å)",energy above the relaxed shape (eV)
C=C[C@H](C=O)OC/C=C/S(C)(=O)=O,C7–H19,1.09,1.00,3.59,0.14
C=CCCC#CB(O)O,C4–H15,1.09,0.96,6.25,0.36
C[S@](=O)/C(O)=C/C(=O)CS,C1–H12,1.09,1.00,3.78,0.15
CC(C)CO[SiH2]P(C)C,C9–H25,1.09,1.30,-3.93,0.52
C=C(/C=C\C(C)=O)S(C)(=O)=O,C9–H20,1.09,0.96,6.54,0.37
O=C(CC1CC1)C[C@H](O)[C@@H]1CO1,C7–H20,1.09,1.31,-3.93,0.53

C=C[C@H](C=O)OC/C=C/S(C)(=O)=O

{"atoms": ["C", "C", "C", "C", "O", "O", "C", "C", "C", "S", "C", "O", "O", "H", "H", "H", "H", "H", "H", "H", "H", "H", "H", "H", "H"],
 "positions": [[-2.83, -0.14, 0.7], [-2.89, 1.14, 0.35], [-1.76, 1.88, -0.31], [-2.14, 2.17, -1.76], [-2.96, 2.99, -2.07], [-0.56, 1.15, -0.35], [0.17, 1.22, 0.86], [1.32, 0.27, 0.82], [1.6, -0.52, -0.22], [3.03, -1.53, -0.17], [2.36, -3.17, -0.16], [3.7, -1.32, 1.08], [3.73, -1.35, -1.4], [-3.68, -0.63, 1.14], [-1.93, -0.72, 0.54], [-3.8, 1.72, 0.49], [-1.61, 2.85, 0.18], [-1.61, 1.55, -2.5], [-0.42, 0.99, 1.64], [0.54, 2.24, 1.01], [1.96, 0.24, 1.69], [1.03, -0.53, -1.13], [3.22, -3.84, -0.21], [1.74, -3.3, -1.04], [1.8, -3.32, 0.75]],
 "forces": [[-0.01, -0.01, 0.01], [-0.01, 0.0, 0.0], [0.01, -0.02, -0.01], [-0.06, 0.06, -0.01], [0.05, -0.04, 0.02], [-0.04, 0.02, -0.14], [2.01, 0.82, -2.54], [0.09, -0.01, -0.03], [0.02, 0.0, 0.01], [0.01, 0.0, 0.06], [0.02, -0.02, -0.02], [-0.02, -0.01, -0.02], [0.01, 0.01, -0.03], [0.01, 0.01, 0.0], [0.0, 0.0, 0.0], [0.01, 0.0, 0.0], [0.01, 0.01, 0.0], [0.0, -0.02, -0.01], [-2.12, -0.82, 2.78], [0.05, 0.01, -0.06], [-0.02, 0.0, -0.02], [-0.01, 0.0, -0.01], [-0.01, 0.01, 0.01], [0.0, 0.0, 0.0], [0.0, 0.0, 0.01]]}

C=CCCC#CB(O)O

{"atoms": ["C", "C", "C", "C", "C", "C", "B", "O", "O", "H", "H", "H", "H", "H", "H", "H", "H", "H"],
 "positions": [[-0.52, -2.5, -0.01], [0.42, -1.97, -0.78], [1.64, -1.26, -0.26], [1.72, 0.19, -0.74], [0.63, 1.01, -0.23], [-0.3, 1.66, 0.22], [-1.52, 2.38, 0.78], [-2.68, 1.7, 1.03], [-1.48, 3.71, 1.04], [-1.38, -3.0, -0.43], [-0.46, -2.46, 1.07], [0.32, -2.03, -1.85], [1.64, -1.29, 0.83], [2.53, -1.78, -0.6], [1.7, 0.21, -1.7], [2.67, 0.63, -0.44], [-2.61, 0.77, 0.81], [-2.32, 4.03, 1.38]],
 "forces": [[-0.01, 0.0, 0.0], [0.01, 0.01, -0.01], [0.01, -0.02, 0.11], [0.18, -0.1, 5.91], [-0.07, 0.05, 0.14], [0.03, -0.02, -0.02], [-0.02, -0.03, 0.0], [0.01, 0.01, -0.01], [0.02, 0.01, 0.0], [0.0, 0.0, 0.0], [0.0, 0.0, 0.0], [-0.01, -0.01, 0.01], [0.0, -0.03, -0.01], [0.0, 0.01, 0.0], [-0.13, 0.12, -6.25], [-0.01, -0.01, 0.12], [0.0, 0.0, 0.0], [-0.02, 0.01, 0.01]]}

C[S@](=O)/C(O)=C/C(=O)CS

{"atoms": ["C", "S", "O", "C", "O", "C", "C", "O", "C", "S", "H", "H", "H", "H", "H", "H", "H", "H"],
 "positions": [[0.05, 1.94, -2.52], [-0.16, 2.47, -0.82], [1.19, 2.72, -0.26], [-0.67, 0.85, -0.23], [-1.84, 0.45, -0.71], [0.08, 0.19, 0.68], [-0.39, -1.08, 1.19], [-1.47, -1.57, 0.83], [0.47, -1.82, 2.17], [1.74, -2.75, 1.27], [0.83, 1.19, -2.55], [-0.82, 1.57, -2.85], [0.33, 2.82, -3.09], [-2.01, -0.42, -0.26], [1.02, 0.63, 0.99], [-0.15, -2.49, 2.77], [1.01, -1.14, 2.82], [0.87, -3.51, 0.58]],
 "forces": [[3.15, 1.28, 1.19], [0.06, 0.01, 0.01], [-0.01, 0.01, 0.01], [0.01, 0.01, 0.01], [-0.02, -0.03, 0.0], [0.02, -0.01, 0.02], [0.05, 0.02, 0.01], [-0.04, -0.02, -0.01], [-0.03, 0.01, 0.0], [0.0, -0.01, -0.01], [0.02, 0.06, 0.02], [-3.28, -1.39, -1.25], [0.06, 0.02, 0.02], [0.01, 0.04, -0.02], [-0.01, 0.0, -0.01], [0.01, 0.0, 0.0], [0.0, 0.0, 0.01], [0.01, 0.0, 0.0]]}

CC(C)CO[SiH2]P(C)C

{"atoms": ["C", "C", "C", "C", "O", "Si", "P", "C", "C", "H", "H", "H", "H", "H", "H", "H", "H", "H", "H", "H", "H", "H", "H", "H", "H", "H"],
 "positions": [[0.38, 0.26, 3.57], [-0.15, 0.06, 2.15], [-0.55, -1.39, 1.91], [0.89, 0.52, 1.15], [0.38, 0.4, -0.17], [1.3, 0.81, -1.47], [0.16, 0.36, -3.33], [-1.41, 1.23, -2.91], [-0.32, -1.38, -2.92], [1.27, -0.35, 3.73], [0.65, 1.3, 3.75], [-0.36, -0.03, 4.31], [-1.04, 0.69, 2.01], [0.32, -2.04, 2.05], [-1.32, -1.7, 2.62], [-0.92, -1.53, 0.9], [1.79, -0.09, 1.26], [1.16, 1.56, 1.35], [2.56, 0.04, -1.46], [1.64, 2.25, -1.43], [-1.79, 0.94, -1.92], [-2.16, 0.98, -3.66], [-1.25, 2.31, -2.93], [-0.78, -1.46, -1.93], [-1.16, -1.81, -3.82], [0.57, -2.02, -2.95]],
 "forces": [[-0.02, -0.01, -0.03], [0.0, -0.01, 0.02], [-0.02, 0.01, -0.01], [0.0, 0.02, 0.0], [0.0, 0.0, -0.01], [0.01, -0.03, 0.05], [-0.14, -0.07, -0.09], [0.02, 0.0, 0.01], [-2.17, -1.02, -2.38], [0.02, -0.01, 0.01], [0.0, 0.01, 0.01], [-0.01, 0.0, 0.0], [-0.01, 0.0, 0.0], [0.01, -0.01, 0.0], [0.01, 0.0, -0.01], [0.0, 0.0, 0.01], [0.01, -0.01, 0.0], [0.01, 0.01, 0.0], [0.0, 0.0, -0.01], [0.0, 0.0, -0.01], [0.01, 0.0, -0.01], [0.01, -0.01, 0.0], [0.0, 0.0, 0.0], [-0.14, -0.06, -0.14], [2.52, 1.26, 2.74], [-0.11, -0.09, -0.15]]}

C=C(/C=C\C(C)=O)S(C)(=O)=O

{"atoms": ["C", "C", "C", "C", "C", "C", "O", "S", "C", "O", "O", "H", "H", "H", "H", "H", "H", "H", "H", "H", "H"],
 "positions": [[1.87, -0.96, 0.85], [1.09, 0.12, 0.84], [0.89, 1.03, -0.29], [0.19, 0.77, -1.4], [-0.59, -0.48, -1.64], [-0.83, -0.83, -3.09], [-1.03, -1.15, -0.73], [0.34, 0.61, 2.37], [-1.38, 0.33, 2.09], [0.54, 2.02, 2.5], [0.77, -0.28, 3.41], [2.4, -1.26, -0.05], [1.99, -1.54, 1.75], [1.36, 2.0, -0.19], [0.18, 1.5, -2.2], [-1.42, -0.05, -3.56], [-1.36, -1.78, -3.15], [0.12, -0.89, -3.62], [-1.71, 0.94, 1.25], [-1.52, -0.6, 1.9], [-1.88, 0.63, 3.0]],
 "forces": [[-0.01, 0.01, 0.01], [0.0, -0.02, 0.02], [-0.02, 0.02, -0.04], [0.02, 0.0, 0.03], [-0.01, -0.01, 0.02], [0.01, -0.02, -0.01], [0.01, 0.02, -0.01], [0.0, 0.13, -0.02], [0.87, 6.1, 1.24], [0.02, -0.01, 0.01], [-0.01, -0.03, 0.0], [0.01, 0.0, -0.01], [0.0, 0.0, 0.0], [0.01, 0.0, 0.01], [-0.01, 0.0, 0.0], [0.0, 0.01, 0.0], [-0.01, 0.0, 0.0], [0.0, 0.01, 0.01], [0.02, 0.08, 0.03], [-0.92, -6.35, -1.25], [0.03, 0.08, -0.03]]}

O=C(CC1CC1)C[C@H](O)[C@@H]1CO1

{"atoms": ["O", "C", "C", "C", "C", "C", "C", "C", "O", "C", "C", "O", "H", "H", "H", "H", "H", "H", "H", "H", "H", "H", "H", "H", "H", "H"],
 "positions": [[-0.7, -1.68, -0.85], [-0.41, -1.2, 0.24], [1.02, -0.99, 0.68], [2.03, -1.28, -0.39], [2.36, -0.2, -1.37], [3.36, -0.59, -0.32], [-1.51, -0.8, 1.2], [-2.37, 0.33, 0.61], [-2.92, -0.03, -0.63], [-1.58, 1.61, 0.54], [-1.59, 2.47, -0.64], [-0.47, 1.61, -0.36], [1.17, -1.61, 1.57], [1.1, 0.04, 1.01], [2.03, -2.29, -0.77], [1.84, 0.74, -1.25], [2.56, -0.49, -2.39], [4.24, -1.14, -0.63], [3.53, 0.1, 0.5], [-1.01, -0.43, 2.35], [-2.14, -1.67, 1.36], [-3.21, 0.51, 1.29], [-2.31, -0.65, -1.06], [-1.36, 2.06, 1.51], [-2.19, 2.16, -1.48], [-1.38, 3.52, -0.53]],
 "forces": [[-0.08, 0.02, 0.04], [0.22, 0.06, 0.17], [0.03, -0.04, -0.02], [-0.04, 0.02, 0.02], [0.0, -0.02, -0.01], [0.01, 0.03, 0.01], [1.25, 0.95, 2.9], [0.04, 0.12, 0.22], [0.01, -0.06, 0.0], [0.02, 0.05, 0.02], [0.0, -0.01, -0.01], [-0.01, 0.0, -0.01], [-0.01, 0.01, -0.01], [0.0, 0.02, 0.01], [0.0, -0.02, -0.01], [0.0, 0.01, 0.0], [0.0, 0.0, 0.0], [0.0, -0.01, 0.0], [0.0, -0.01, -0.01], [-1.51, -1.13, -3.45], [0.06, 0.04, 0.18], [0.02, 0.0, -0.02], [0.01, 0.0, -0.02], [-0.01, -0.02, -0.01], [0.0, 0.0, 0.0], [0.0, 0.0, 0.01]]}